## Bond lengths and angles of O=C(Cc1ccc([N+](=O)[O-])cc1)O/N=C\Br (computed, gas phase, atoms numbered as in the SMILES, hydrogens last)

| bond | length (Å) |
| --- | --- |
| O1=C2 | 1.189 |
| C2-C3 | 1.510 |
| C3-C4 | 1.509 |
| C4:C5 | 1.395 |
| C5:C6 | 1.387 |
| C6:C7 | 1.386 |
| C7-N8 | 1.469 |
| N8=O9 | 1.222 |
| N8-O10 | 1.222 |
| C7:C11 | 1.385 |
| C11:C12 | 1.388 |
| C2-O13 | 1.378 |
| O13-N14 | 1.396 |
| N14=C15 | 1.266 |
| C15-Br16 | 1.878 |
| C12:C4 | 1.394 |

| angle | value (degrees) |
| --- | --- |
| O1-C2-C3 | 126.9 |
| O1-C2-O13 | 125.2 |
| C3-C2-O13 | 107.9 |
| C2-C3-C4 | 110.2 |
| C3-C4-C5 | 120.5 |
| C3-C4-C12 | 120.0 |
| C5-C4-C12 | 119.5 |
| C4-C5-C6 | 120.6 |
| C5-C6-C7 | 118.5 |
| C6-C7-N8 | 118.8 |
| C6-C7-C11 | 122.4 |
| N8-C7-C11 | 118.8 |
| C7-N8-O9 | 117.6 |
| C7-N8-O10 | 117.6 |